Calculated heats of reaction (isolated molecules, 298.15 K, ±0.6 kcal/mol)

reaction	type	reaction enthalpy (kcal/mol)
C=CC1CS1 + Cl (hydrogen chloride) ⇌ CC(Cl)C1CS1	addition of hydrogen chloride to the C=C bond	-17.4
C=CC1CS1 + Br (hydrogen bromide) ⇌ BrCCC1CS1	addition of hydrogen bromide to the C=C bond	-16.7
C=CC1CS1 + C=CC=C (1,3-butadiene) ⇌ C1=CCC(C2CS2)CC1	Diels-Alder reaction with 1,3-butadiene	-39.7
C=CC1CS1 + ClCl (chlorine) ⇌ C=CC1SC1Cl + Cl (hydrogen chloride)	chlorination of a saturated carbon	-27.0
C=CC1CS1 + [H][H] (hydrogen) ⇌ CCC1CS1	hydrogenation of the C=C bond	-30.0
C=CC1CS1 + Br (hydrogen bromide) ⇌ CC(Br)C1CS1	addition of hydrogen bromide to the C=C bond	-19.6
C=CC1CS1 + Cl (hydrogen chloride) ⇌ ClCCC1CS1	addition of hydrogen chloride to the C=C bond	-14.5
C=CC1CS1 + O (water) ⇌ OCCC1CS1	addition of water to the C=C bond	-8.4
CSc1csc(C#N)n1 + OO (hydrogen peroxide) ⇌ CS(=O)c1csc(C#N)n1 + O (water)	oxidation of the sulfur atom with hydrogen peroxide	-49.2
CSc1csc(C#N)n1 + ClCl (chlorine) ⇌ N#Cc1nc(SCCl)cs1 + Cl (hydrogen chloride)	chlorination of a saturated carbon	-26.3
CSc1csc(C#N)n1 + O (water) ⇌ CSc1csc(C(N)=O)n1	addition of water to the C≡N bond	-25.4
CSc1csc(C#N)n1 + O[N+](=O)[O-] (nitric acid) ⇌ CSc1nc(C#N)sc1[N+](=O)[O-] + O (water)	nitration of the aromatic ring with nitric acid	-23.3
CSc1csc(C#N)n1 + ClCl (chlorine) ⇌ CSc1nc(C#N)sc1Cl + Cl (hydrogen chloride)	chlorination of the aromatic ring	-24.1
CSc1csc(C#N)n1 + C (methane) ⇌ C#N (hydrogen cyanide) + CSc1csc(C)n1	exchange of groups with methane	1.7
O=CCN=CCC(=O)O + C (methane) ⇌ CCC=NCC=O + O=CO (formic acid)	exchange of groups with methane	7.9
O=CCN=CCC(=O)O + ClCl (chlorine) ⇌ O=CC(Cl)N=CCC(=O)O + Cl (hydrogen chloride)	chlorination of a saturated carbon	-27.9
O=CCN=CCC(=O)O + O (water) ⇌ O=C(O)CC=NCC(O)O	hydration of the carbonyl group	-10.1
O=CCN=CCC(=O)O + OO (hydrogen peroxide) ⇌ O=C(O)CC=NCC(=O)O + O (water)	oxidation of the C(=O)-H group with hydrogen peroxide	-88.1
O=CCN=CCC(=O)O + CO (methanol) ⇌ COC(O)CN=CCC(=O)O	addition of methanol to the carbonyl group	-15.1
O=CCN=CCC(=O)O + C#N (hydrogen cyanide) ⇌ N#CC(O)CN=CCC(=O)O	addition of hydrogen cyanide to the carbonyl group	-16.1
O=CCN=CCC(=O)O + ClCl (chlorine) ⇌ O=CCN=CC(Cl)C(=O)O + Cl (hydrogen chloride)	chlorination of a saturated carbon	-23.6
O=CCN=CCC(=O)O + [H][H] (hydrogen) ⇌ O=CCNCCC(=O)O	hydrogenation of the C=N bond	-23.1
[N-]=[N+]=NCCCl + C#C (acetylene) ⇌ ClCCn1ccnn1	addition of acetylene to the azide	-66.1
[N-]=[N+]=NCCCl + ClCl (chlorine) ⇌ [N-]=[N+]=NC(Cl)CCl + Cl (hydrogen chloride)	chlorination of a saturated carbon	-29.0
[N-]=[N+]=NCCCl ⇌ C=CN=[N+]=[N-] + Cl (hydrogen chloride)	loss of hydrogen chloride	11.2
[N-]=[N+]=NCCCl + C (methane) ⇌ CCCl (chloroethane) + CN=[N+]=[N-] (methyl azide)	exchange of groups with methane	3.3
[N-]=[N+]=NCCCl + C (methane) ⇌ CCN=[N+]=[N-] + CCl (chloromethane)	exchange of groups with methane	3.2
[N-]=[N+]=NCCCl + ClCl (chlorine) ⇌ [N-]=[N+]=NCC(Cl)Cl + Cl (hydrogen chloride)	chlorination of a saturated carbon	-26.8
[N-]=[N+]=NCCCl + [H][H] (hydrogen) ⇌ NCCCl + N#N (nitrogen)	reduction of the azide with hydrogen	-77.8
[N-]=[N+]=NCCCl + O (water) ⇌ [N-]=[N+]=NCCO + Cl (hydrogen chloride)	exchange of chlorine for hydroxyl	4.5
CCNC(=O)NCS + C (methane) ⇌ CC (ethane) + CNC(=O)NCS	exchange of groups with methane	4.8
CCNC(=O)NCS + O (water) ⇌ CCNC(=O)O + NCS	hydrolysis of the C(=O)-N bond	3.4
CCNC(=O)NCS + ClCl (chlorine) ⇌ O=C(NCS)NCCCl + Cl (hydrogen chloride)	chlorination of a saturated carbon	-27.3
CCNC(=O)NCS + O (water) ⇌ CCN (ethylamine) + O=C(O)NCS	hydrolysis of the C(=O)-N bond	4.9
CCNC(=O)NCS + ClCl (chlorine) ⇌ CCNC(=O)NC(S)Cl + Cl (hydrogen chloride)	chlorination of a saturated carbon	-26.7
O=C(O)CCC(O)CF + ClCl (chlorine) ⇌ O=C(O)CCC(O)(Cl)CF + Cl (hydrogen chloride)	chlorination of a saturated carbon	-34.5
O=C(O)CCC(O)CF ⇌ CCC(O)CF + O=C=O (carbon dioxide)	loss of carbon dioxide	-5.8
O=C(O)CCC(O)CF + CO (methanol) ⇌ COC(=O)CCC(O)CF + O (water)	esterification with methanol	-4.9
O=C(O)CCC(O)CF + ClCl (chlorine) ⇌ O=C(O)CC(Cl)C(O)CF + Cl (hydrogen chloride)	chlorination of a saturated carbon	-28.3
O=C(O)CCC(O)CF ⇌ O=C(O)CCC(=O)CF + [H][H] (hydrogen)	loss of hydrogen from the alcohol	16.9
O=C(O)CCC(O)CF + C (methane) ⇌ CCCC(O)CF + O=CO (formic acid)	exchange of groups with methane	10.7
O=C(O)CCC(O)CF ⇌ O=C(O)CC=CCF + O (water)	loss of water	13.7
O=C(O)CCC(O)CF + CN (methylamine) ⇌ CNC(=O)CCC(O)CF + O (water)	condensation of the acid with methylamine	-6.7
BrC=CC1CCC1 + [H][H] (hydrogen) ⇌ CCCCC=CBr	opening of the four-membered ring with hydrogen	-33.9
BrC=CC1CCC1 + [H][H] (hydrogen) ⇌ CCC(C)C=CBr	opening of the four-membered ring with hydrogen	-35.5
BrC=CC1CCC1 + Br (hydrogen bromide) ⇌ BrC(Br)CC1CCC1	addition of hydrogen bromide to the C=C bond	-14.8
BrC=CC1CCC1 + O (water) ⇌ OC(Br)CC1CCC1	addition of water to the C=C bond	-13.7
BrC=CC1CCC1 + C (methane) ⇌ C=CBr + CC1CCC1 (methylcyclobutane)	exchange of groups with methane	5.8
BrC=CC1CCC1 + BrBr (bromine) ⇌ BrC(Br)C(Br)C1CCC1	addition of bromine to the C=C bond	-25.4
BrC=CC1CCC1 + Cl (hydrogen chloride) ⇌ ClC(CBr)C1CCC1	addition of hydrogen chloride to the C=C bond	-17.0
BrC=CC1CCC1 + O (water) ⇌ OC(CBr)C1CCC1	addition of water to the C=C bond	-13.2
CC(C)CCCN(C)C + C (methane) ⇌ CC(C)C (isobutane) + CCCN(C)C	exchange of groups with methane	2.4
CC(C)CCCN(C)C + ClCl (chlorine) ⇌ CC(C)CC(Cl)CN(C)C + Cl (hydrogen chloride)	chlorination of a saturated carbon	-30.1
CC(C)CCCN(C)C + ClCl (chlorine) ⇌ CN(C)CCCC(C)(C)Cl + Cl (hydrogen chloride)	chlorination of a saturated carbon	-34.2
CC(C)CCCN(C)C + C (methane) ⇌ CCCC(C)C + CN(C)C (trimethylamine)	exchange of groups with methane	3.7